Computed reaction thermochemistry (isolated molecules, 298.15 K, ±0.03 to 0.05 eV)

| reaction | type | reaction enthalpy (eV) | Gibbs energy of reaction (eV) |
| --- | --- | --- | --- |
| c1nnnn1CNCC1CCCC2CNCNCCC21 + chlorine, ClCl -> Clc1nnnn1CNCC1CCCC2CNCNCCC21 + hydrogen chloride, Cl | chlorination of the aromatic ring | -1.037 | -1.004 |
| c1nnnn1CNCC1CCCC2CNCNCCC21 + nitric acid, O[N+](=O)[O-] -> O=[N+]([O-])c1nnnn1CNCC1CCCC2CNCNCCC21 + water, O | nitration of the aromatic ring with nitric acid | -0.672 | -0.592 |
| O=C(Nc1nnon1)C1(C(F)Oc2cnnc(Cl)c2)CCOCO1 + chlorine, ClCl -> O=C(Nc1nnon1)C1(C(F)Oc2cnnc(Cl)c2)OCOCC1Cl + hydrogen chloride, Cl | chlorination of a saturated carbon | -1.136 | -1.101 |
| O=C(Nc1nnon1)C1(C(F)Oc2cnnc(Cl)c2)CCOCO1 + methane, C -> CC1(C(=O)Nc2nnon2)CCOCO1 + FCOc1cnnc(Cl)c1 | exchange of groups with methane | 0.084 | -0.078 |
| C=CC1CCc2[nH]cnc2CC1C=C + water, O -> C=CC1CCc2[nH]cnc2CC1CCO | addition of water to the C=C bond | -0.321 | 0.212 |
| C=CC1CCc2[nH]cnc2CC1C=C + methane, C -> ethylene, C=C + C=CC1Cc2nc[nH]c2CCC1C | exchange of groups with methane | 0.206 | 0.174 |
| CC(C[N+](=O)[O-])C(=O)O + methane, C -> acetic acid, CC(=O)O + CCC[N+](=O)[O-] | exchange of groups with methane | 0.074 | -0.040 |
| CC(C[N+](=O)[O-])C(=O)O + chlorine, ClCl -> CC(Cl)(C[N+](=O)[O-])C(=O)O + hydrogen chloride, Cl | chlorination of a saturated carbon | -1.117 | -1.053 |
| CS(=O)(=O)CCCCCC(=O)O + methane, C -> CCCCCC(=O)O + dimethyl sulfone, CS(C)(=O)=O | exchange of groups with methane | 0.156 | -0.007 |
| CS(=O)(=O)CCCCCC(=O)O + chlorine, ClCl -> CS(=O)(=O)C(Cl)CCCCC(=O)O + hydrogen chloride, Cl | chlorination of a saturated carbon | -1.190 | -1.152 |
| NC(=O)c1cccc(NCC2CC2)c1 + nitric acid, O[N+](=O)[O-] -> NC(=O)c1cc(NCC2CC2)cc([N+](=O)[O-])c1 + water, O | nitration of the aromatic ring with nitric acid | -1.347 | -1.284 |
| NC(=O)c1cccc(NCC2CC2)c1 + methane, C -> methylcyclopropane, CC1CC1 + CNc1cccc(C(N)=O)c1 | exchange of groups with methane | 0.220 | 0.123 |
| CN(C)C(=O)C(=O)[Si](C)(C)C + hydrogen cyanide, C#N -> CN(C)C(=O)C(O)(C#N)[Si](C)(C)C | addition of hydrogen cyanide to the carbonyl group | -0.832 | -0.285 |
| CN(C)C(=O)C(=O)[Si](C)(C)C + methane, C -> CC(=O)N(C)C + C[Si](C)(C)C=O | exchange of groups with methane | 0.365 | 0.233 |
| C[Si](C)(C)c1c[nH]cn1 + nitric acid, O[N+](=O)[O-] -> C[Si](C)(C)c1nc[nH]c1[N+](=O)[O-] + water, O | nitration of the aromatic ring with nitric acid | -1.330 | -1.244 |
| C[Si](C)(C)c1c[nH]cn1 + chlorine, ClCl -> C[Si](C)(C)c1c[nH]c(Cl)n1 + hydrogen chloride, Cl | chlorination of the aromatic ring | -1.202 | -1.179 |